**Proton affinities, calculated (gas phase, 298.15 K, from a machine-learned potential, ±0.5 kcal/mol)**

**NNC1CNCSC1**

| ion formed | atom | proton affinity (kcal/mol) |
| --- | --- | --- |
| NNC1C[NH2+]CSC1 | N | 228.4 |
| [NH3+]NC1CNCSC1 | N | 227.4 |
| N[NH2+]C1CNCSC1 | N | 226.9 |
| NNC1CNC[SH+]C1 | S | 208.1 |

**NNC1COC(CO)C1**

| ion formed | atom | proton affinity (kcal/mol) |
| --- | --- | --- |
| N[NH2+]C1COC(CO)C1 | N | 229.4 |
| [NH3+]NC1COC(CO)C1 | N | 227.0 |

**NNC1COSC1**

| ion formed | atom | proton affinity (kcal/mol) |
| --- | --- | --- |
| [NH3+]NC1COSC1 | N | 215.8 |
| N[NH2+]C1COSC1 | N | 215.0 |
| NNC1CO[SH+]C1 | S | 207.6 |
| NNC1C[OH+]SC1 | O | 190.0 |